Calculated isomers of C6H6O2S (isolated molecules, 298.15 K, from a machine-learned potential, ±0.4 kcal/mol)

isomer: enthalpy above the lowest of these (kcal/mol)
O=C(O)Cc1cccs1: 0.0
COC(=O)c1cccs1: 7.6